**Computed conformers (gas phase, atoms numbered as in the SMILES, hydrogens last, ±0.4 kJ/mol)**

C[C@H]1CC[C@H](S(C)(=O)=O)C1=O:

conformer: shape | energy above the lowest (kJ/mol)
1: C4-C5-S6-C7 176° | 0.0
2: C4-C5-S6-C7 177° | 3.8
3: C4-C5-S6-C7 -84° | 16.9
4: C4-C5-S6-C7 59° | 17.7
5: C4-C5-S6-C7 70° | 22.5

C[C@H]1CC[C@@H](S(C)(=O)=O)C1=O:

1: C4-C5-S6-C7 -177° | 0.0
2: C4-C5-S6-C7 -177° | 4.6
3: C4-C5-S6-C7 -65° | 19.8
4: C4-C5-S6-C7 82° | 20.5
5: C4-C5-S6-C7 -58° | 22.8

C[C@H]1CC[C@H]([S@](C)=O)C1=O:

1: C4-C5-S6-C7 167° | 0.0
2: C4-C5-S6-C7 65° | 0.9
3: C4-C5-S6-C7 166° | 0.9
4: C4-C5-S6-C7 76° | 8.1
5: C4-C5-S6-C7 -87° | 17.0